Bond strengths, computed (isolated molecules, 298.15 K, from a machine-learned potential, ±0.02 eV):

CC(=O)c1ccc2cc(C3CC3)oc2c1:

{"bond": "C-C", "radicals_formed": "CC(=O)c1ccc2c[c]oc2c1 + [CH]1CC1", "bond_dissociation_enthalpy_ev": 5.330}
{"bond": "C-H", "radicals_formed": "CC(=O)c1ccc2[c]c(C3CC3)oc2c1 + hydrogen atom, [H]", "bond_dissociation_enthalpy_ev": 5.225}
{"bond": "C-H", "radicals_formed": "CC(=O)c1[c]c2oc(C3CC3)cc2cc1 + hydrogen atom, [H]", "bond_dissociation_enthalpy_ev": 4.942}
{"bond": "C-H", "radicals_formed": "CC(=O)c1c[c]c2cc(C3CC3)oc2c1 + hydrogen atom, [H]", "bond_dissociation_enthalpy_ev": 4.916}
{"bond": "C-H", "radicals_formed": "CC(=O)c1[c]cc2cc(C3CC3)oc2c1 + hydrogen atom, [H]", "bond_dissociation_enthalpy_ev": 4.905}
{"bond": "C-H", "radicals_formed": "CC(=O)c1ccc2cc(C3[CH]C3)oc2c1 + hydrogen atom, [H]", "bond_dissociation_enthalpy_ev": 4.724}
{"bond": "C-C", "radicals_formed": "acetyl radical, C[C]=O + [c]1ccc2cc(C3CC3)oc2c1", "bond_dissociation_enthalpy_ev": 4.325}
{"bond": "C-H", "radicals_formed": "[CH2]C(=O)c1ccc2cc(C3CC3)oc2c1 + hydrogen atom, [H]", "bond_dissociation_enthalpy_ev": 4.197}
{"bond": "C-H", "radicals_formed": "CC(=O)c1ccc2cc([C]3CC3)oc2c1 + hydrogen atom, [H]", "bond_dissociation_enthalpy_ev": 4.163}
{"bond": "C-C", "radicals_formed": "methyl radical, [CH3] + O=[C]c1ccc2cc(C3CC3)oc2c1", "bond_dissociation_enthalpy_ev": 3.664}

CC(=O)c1ccc2cc(CN)oc2c1:

{"bond": "C-H", "radicals_formed": "CC(=O)c1ccc2[c]c(CN)oc2c1 + hydrogen atom, [H]", "bond_dissociation_enthalpy_ev": 5.213}
{"bond": "C-H", "radicals_formed": "CC(=O)c1[c]c2oc(CN)cc2cc1 + hydrogen atom, [H]", "bond_dissociation_enthalpy_ev": 4.949}
{"bond": "C-H", "radicals_formed": "CC(=O)c1c[c]c2cc(CN)oc2c1 + hydrogen atom, [H]", "bond_dissociation_enthalpy_ev": 4.922}
{"bond": "C-H", "radicals_formed": "CC(=O)c1[c]cc2cc(CN)oc2c1 + hydrogen atom, [H]", "bond_dissociation_enthalpy_ev": 4.870}
{"bond": "C-C", "radicals_formed": "CC(=O)c1ccc2c[c]oc2c1 + [CH2]N", "bond_dissociation_enthalpy_ev": 4.565}
{"bond": "N-H", "radicals_formed": "CC(=O)c1ccc2cc(C[NH])oc2c1 + hydrogen atom, [H]", "bond_dissociation_enthalpy_ev": 4.379}
{"bond": "C-C", "radicals_formed": "acetyl radical, C[C]=O + NCc1cc2cc[c]cc2o1", "bond_dissociation_enthalpy_ev": 4.283}
{"bond": "C-H", "radicals_formed": "[CH2]C(=O)c1ccc2cc(CN)oc2c1 + hydrogen atom, [H]", "bond_dissociation_enthalpy_ev": 4.195}
{"bond": "C-C", "radicals_formed": "methyl radical, [CH3] + NCc1cc2ccc([C]=O)cc2o1", "bond_dissociation_enthalpy_ev": 3.676}
{"bond": "C-H", "radicals_formed": "CC(=O)c1ccc2cc([CH]N)oc2c1 + hydrogen atom, [H]", "bond_dissociation_enthalpy_ev": 3.428}
{"bond": "C-N", "radicals_formed": "[CH2]c1cc2ccc(C(C)=O)cc2o1 + amino radical, [NH2]", "bond_dissociation_enthalpy_ev": 3.028}

CC(=O)c1ccc2cc(F)oc2c1:

{"bond": "C-F", "radicals_formed": "CC(=O)c1ccc2c[c]oc2c1 + fluorine atom, [F]", "bond_dissociation_enthalpy_ev": 5.699}
{"bond": "C-H", "radicals_formed": "CC(=O)c1ccc2[c]c(F)oc2c1 + hydrogen atom, [H]", "bond_dissociation_enthalpy_ev": 5.302}
{"bond": "C-H", "radicals_formed": "CC(=O)c1[c]c2oc(F)cc2cc1 + hydrogen atom, [H]", "bond_dissociation_enthalpy_ev": 4.967}
{"bond": "C-H", "radicals_formed": "CC(=O)c1c[c]c2cc(F)oc2c1 + hydrogen atom, [H]", "bond_dissociation_enthalpy_ev": 4.936}
{"bond": "C-H", "radicals_formed": "CC(=O)c1[c]cc2cc(F)oc2c1 + hydrogen atom, [H]", "bond_dissociation_enthalpy_ev": 4.873}
{"bond": "C-C", "radicals_formed": "acetyl radical, C[C]=O + Fc1cc2cc[c]cc2o1", "bond_dissociation_enthalpy_ev": 4.287}
{"bond": "C-H", "radicals_formed": "[CH2]C(=O)c1ccc2cc(F)oc2c1 + hydrogen atom, [H]", "bond_dissociation_enthalpy_ev": 4.198}
{"bond": "C-C", "radicals_formed": "methyl radical, [CH3] + O=[C]c1ccc2cc(F)oc2c1", "bond_dissociation_enthalpy_ev": 3.687}

CC(=O)c1ccc2cc(N)oc2c1:

{"bond": "C-H", "radicals_formed": "CC(=O)c1ccc2[c]c(N)oc2c1 + hydrogen atom, [H]", "bond_dissociation_enthalpy_ev": 5.251}
{"bond": "C-H", "radicals_formed": "CC(=O)c1[c]c2oc(N)cc2cc1 + hydrogen atom, [H]", "bond_dissociation_enthalpy_ev": 4.955}
{"bond": "C-N", "radicals_formed": "CC(=O)c1ccc2c[c]oc2c1 + amino radical, [NH2]", "bond_dissociation_enthalpy_ev": 4.939}
{"bond": "C-H", "radicals_formed": "CC(=O)c1c[c]c2cc(N)oc2c1 + hydrogen atom, [H]", "bond_dissociation_enthalpy_ev": 4.927}
{"bond": "C-H", "radicals_formed": "CC(=O)c1[c]cc2cc(N)oc2c1 + hydrogen atom, [H]", "bond_dissociation_enthalpy_ev": 4.863}
{"bond": "C-C", "radicals_formed": "acetyl radical, C[C]=O + Nc1cc2cc[c]cc2o1", "bond_dissociation_enthalpy_ev": 4.327}
{"bond": "C-H", "radicals_formed": "[CH2]C(=O)c1ccc2cc(N)oc2c1 + hydrogen atom, [H]", "bond_dissociation_enthalpy_ev": 4.198}
{"bond": "C-C", "radicals_formed": "methyl radical, [CH3] + Nc1cc2ccc([C]=O)cc2o1", "bond_dissociation_enthalpy_ev": 3.667}
{"bond": "N-H", "radicals_formed": "CC(=O)c1ccc2cc([NH])oc2c1 + hydrogen atom, [H]", "bond_dissociation_enthalpy_ev": 3.516}